# Vibrations (calculated, isolated molecules, harmonic)

## C=CN1C[C@H](C)CC1=O, C7H11NO

Frequencies (harmonic, cm-1): 94, 122, 159, 189, 236, 250, 295, 396, 420, 516, 574, 596, 654, 713, 794, 856, 870, 908, 953, 979, 1018, 1046, 1065, 1090, 1132, 1187, 1205, 1256, 1275, 1295, 1308, 1360, 1372, 1387, 1420, 1423, 1469, 1475, 1505, 1508, 1532, 1689, 1784, 3008, 3034, 3040, 3051, 3083, 3109, 3118, 3134, 3172, 3213, 3268
Zero-point energy: 452.2 kJ/mol
Entropy at 298.15 K (vibrations below 60 cm^-1 counted as 60): 383.4 J/(mol K)
Rotational constants (GHz): 2.496, 1.344, 0.903

## C=CN1C[C@H](C2CC2)CC1=O, C9H13NO

Frequencies (harmonic, cm-1): 66, 71, 110, 148, 171, 215, 234, 276, 358, 375, 446, 536, 586, 613, 654, 712, 776, 792, 834, 856, 865, 910, 924, 952, 998, 1018, 1039, 1051, 1063, 1066, 1078, 1136, 1138, 1168, 1202, 1204, 1224, 1255, 1271, 1289, 1306, 1338, 1345, 1372, 1414, 1448, 1468, 1474, 1475, 1520, 1532, 1689, 1783, 3011, 3033, 3049, 3086, 3136, 3143, 3145, 3150, 3171, 3212, 3230, 3243, 3267
Zero-point energy: 542.6 kJ/mol
Entropy at 298.15 K (vibrations below 60 cm^-1 counted as 60): 423.3 J/(mol K)
Rotational constants (GHz): 2.099, 0.675, 0.527

## C=CN1C[C@H](F)CC1=O, C6H8FNO

Frequencies (harmonic, cm-1): 88, 109, 154, 208, 235, 366, 381, 449, 564, 572, 639, 708, 729, 826, 860, 871, 908, 988, 1017, 1037, 1049, 1076, 1109, 1195, 1250, 1285, 1305, 1320, 1344, 1372, 1390, 1426, 1454, 1470, 1518, 1691, 1792, 3031, 3074, 3100, 3119, 3153, 3173, 3216, 3269
Zero-point energy: 358.2 kJ/mol
Entropy at 298.15 K (vibrations below 60 cm^-1 counted as 60): 373.4 J/(mol K)
Rotational constants (GHz): 2.410, 1.435, 1.009

## C=CN1C[C@H](SC)CC1=O, C7H11NOS

Frequencies (harmonic, cm-1): 60, 78, 116, 156, 206, 220, 231, 239, 329, 361, 413, 554, 571, 637, 641, 711, 723, 740, 812, 861, 916, 958, 978, 989, 1017, 1033, 1050, 1059, 1095, 1179, 1220, 1246, 1290, 1301, 1307, 1321, 1366, 1374, 1417, 1465, 1468, 1482, 1489, 1534, 1688, 1780, 3021, 3043, 3059, 3082, 3106, 3131, 3136, 3145, 3172, 3212, 3268
Zero-point energy: 454.9 kJ/mol
Entropy at 298.15 K (vibrations below 60 cm^-1 counted as 60): 420.4 J/(mol K)
Rotational constants (GHz): 1.685, 0.892, 0.757

## CC(=O)[C@H]1CC(=O)N(C(C)=O)C1, C8H11NO3

Frequencies (harmonic, cm-1): 27, 58, 90, 95, 112, 136, 188, 218, 248, 278, 334, 376, 405, 513, 560, 593, 603, 612, 630, 652, 750, 845, 916, 961, 967, 982, 1012, 1027, 1066, 1082, 1137, 1173, 1182, 1210, 1248, 1265, 1289, 1320, 1341, 1383, 1398, 1409, 1420, 1460, 1472, 1475, 1481, 1486, 1531, 1758, 1778, 1806, 3036, 3043, 3051, 3069, 3069, 3112, 3133, 3145, 3147, 3167, 3178
Zero-point energy: 487.6 kJ/mol
Entropy at 298.15 K (vibrations below 60 cm^-1 counted as 60): 460.5 J/(mol K)
Rotational constants (GHz): 1.799, 0.586, 0.464